Calculated vibrations (isolated molecules, harmonic):

CC(=O)NCC(=O)O/N=C\c1ccc(F)cc1, C11H11FN2O3

Harmonic vibrations (cm^-1): 13, 26, 41, 50, 52, 66, 109, 115, 158, 192, 198, 234, 286, 299, 390, 420, 421, 459, 460, 492, 542, 550, 583, 584, 632, 642, 648, 720, 733, 804, 831, 853, 856, 907, 938, 973, 974, 993, 1003, 1014, 1017, 1034, 1062, 1126, 1175, 1187, 1211, 1220, 1244, 1269, 1280, 1325, 1333, 1375, 1396, 1416, 1448, 1478, 1481, 1496, 1549, 1551, 1633, 1654, 1683, 1743, 1824, 3059, 3070, 3101, 3139, 3156, 3161, 3187, 3217, 3222, 3267, 3639
Zero-point energy: 554.4 kJ/mol
Entropy at 298.15 K (vibrations below 60 cm^-1 counted as 60): 550.3 J/(mol K)
Rotational constants (GHz): 1.840, 0.142, 0.132

O=C=C([SiH3])CC(=O)O, C4H6O3Si

Harmonic vibrations (cm^-1): 25, 55, 126, 149, 199, 272, 308, 401, 512, 553, 561, 644, 657, 664, 680, 740, 908, 954, 958, 960, 989, 1123, 1182, 1232, 1288, 1360, 1434, 1469, 1814, 2170, 2233, 2269, 2282, 3033, 3100, 3771
Zero-point energy: 245.7 kJ/mol
Entropy at 298.15 K (vibrations below 60 cm^-1 counted as 60): 395.9 J/(mol K)
Rotational constants (GHz): 2.686, 1.113, 0.812

CC(=O)N/N=C\C=C/B(O)O, C5H9BN2O3

Harmonic vibrations (cm^-1): 16, 27, 68, 91, 123, 132, 163, 238, 278, 286, 423, 439, 490, 514, 532, 550, 584, 593, 597, 675, 735, 782, 792, 866, 929, 1012, 1013, 1038, 1039, 1064, 1077, 1152, 1263, 1315, 1344, 1386, 1419, 1440, 1465, 1471, 1478, 1482, 1617, 1650, 1770, 3068, 3118, 3142, 3154, 3181, 3227, 3565, 3850, 3898
Zero-point energy: 404.4 kJ/mol
Entropy at 298.15 K (vibrations below 60 cm^-1 counted as 60): 459.1 J/(mol K)
Rotational constants (GHz): 3.886, 0.359, 0.329

CNc1[nH]cnc1O[C@@H]1CC[C@@H](CC(=O)n2cccn2)O1, C13H17N5O3

Harmonic vibrations (cm^-1): 13, 31, 42, 63, 73, 85, 109, 118, 125, 149, 160, 167, 200, 225, 265, 293, 306, 344, 358, 424, 460, 503, 519, 536, 558, 596, 622, 633, 651, 658, 692, 723, 741, 771, 784, 790, 799, 825, 854, 879, 886, 912, 919, 926, 941, 951, 954, 1007, 1026, 1038, 1046, 1058, 1074, 1092, 1107, 1110, 1131, 1134, 1147, 1161, 1183, 1199, 1233, 1240, 1250, 1284, 1285, 1308, 1309, 1323, 1339, 1366, 1377, 1387, 1391, 1401, 1426, 1445, 1447, 1452, 1468, 1473, 1487, 1495, 1497, 1508, 1524, 1538, 1574, 1669, 1784, 3012, 3035, 3056, 3058, 3089, 3095, 3100, 3118, 3132, 3132, 3146, 3252, 3265, 3274, 3292, 3552, 3671
Zero-point energy: 811.7 kJ/mol
Entropy at 298.15 K (vibrations below 60 cm^-1 counted as 60): 591.4 J/(mol K)
Rotational constants (GHz): 0.543, 0.196, 0.154

O=C=C(Br)CCc1ccccc1, C10H9BrO

Harmonic vibrations (cm^-1): 23, 31, 47, 107, 125, 152, 258, 295, 355, 411, 434, 487, 498, 501, 580, 629, 647, 712, 764, 774, 860, 901, 916, 944, 988, 1005, 1018, 1023, 1050, 1056, 1106, 1172, 1188, 1200, 1233, 1238, 1322, 1339, 1365, 1374, 1402, 1471, 1488, 1495, 1534, 1633, 1655, 2191, 3035, 3047, 3084, 3098, 3164, 3171, 3186, 3195, 3208
Zero-point energy: 425.8 kJ/mol
Entropy at 298.15 K (vibrations below 60 cm^-1 counted as 60): 451.7 J/(mol K)
Rotational constants (GHz): 1.205, 0.390, 0.377

C[C@@H](S)CC#N, C4H7NS

Harmonic vibrations (cm^-1): 88, 142, 245, 255, 314, 329, 378, 389, 619, 642, 870, 882, 924, 947, 1058, 1111, 1142, 1246, 1292, 1326, 1368, 1422, 1471, 1500, 1506, 2298, 2690, 3036, 3058, 3075, 3112, 3119, 3142
Zero-point energy: 269.1 kJ/mol
Entropy at 298.15 K (vibrations below 60 cm^-1 counted as 60): 349.7 J/(mol K)
Rotational constants (GHz): 3.946, 2.078, 1.744